# Conformers (computed, isolated molecules, atoms numbered as in the SMILES, hydrogens last, ±0.004 eV)

## O/N=C\n1nnnc1OCS

conformer: shape, energy above the lowest (eV)
1: H12-O1-N2-C3 178°; N2-C3-N4-N5 -134°; N7-C8-O9-C10 -4°; C8-O9-C10-S11 -74°; O9-C10-S11-H16 81°, 0.000
2: H12-O1-N2-C3 -180°; N2-C3-N4-N5 -4°; N7-C8-O9-C10 -6°; C8-O9-C10-S11 -74°; O9-C10-S11-H16 81°, 0.028
3: H12-O1-N2-C3 -180°; N2-C3-N4-N5 -6°; N7-C8-O9-C10 -10°; C8-O9-C10-S11 -75°; O9-C10-S11-H16 -79°, 0.091
4: H12-O1-N2-C3 -180°; N2-C3-N4-N5 1°; N7-C8-O9-C10 -1°; C8-O9-C10-S11 178°; O9-C10-S11-H16 78°, 0.132

## CC(=O)O/C=C/[C@H]1C[C@H]1CC#N

1: C1-C2-O4-C5 -180°; C2-O4-C5-C6 176°; C5-C6-C7-C8 26°; C8-C9-C10-C11 151°, 0.000
2: C1-C2-O4-C5 180°; C2-O4-C5-C6 179°; C5-C6-C7-C8 24°; C8-C9-C10-C11 -81°, 0.024
3: C1-C2-O4-C5 -179°; C2-O4-C5-C6 179°; C5-C6-C7-C8 151°; C8-C9-C10-C11 151°, 0.041
4: C1-C2-O4-C5 -178°; C2-O4-C5-C6 -174°; C5-C6-C7-C8 -126°; C8-C9-C10-C11 -83°, 0.084

## CC(=O)O/C=C/[C@H]1C[C@@H]1CC#N

1: C1-C2-O4-C5 -179°; C2-O4-C5-C6 179°; C5-C6-C7-C8 23°; C8-C9-C10-C11 -35°, 0.000
2: C1-C2-O4-C5 179°; C2-O4-C5-C6 -179°; C5-C6-C7-C8 -98°; C8-C9-C10-C11 -36°, 0.003
3: C1-C2-O4-C5 -180°; C2-O4-C5-C6 178°; C5-C6-C7-C8 25°; C8-C9-C10-C11 -152°, 0.003
4: C1-C2-O4-C5 178°; C2-O4-C5-C6 177°; C5-C6-C7-C8 -98°; C8-C9-C10-C11 81°, 0.026
5: C1-C2-O4-C5 -179°; C2-O4-C5-C6 -172°; C5-C6-C7-C8 -99°; C8-C9-C10-C11 -152°, 0.027

## CC(=O)O/C=C\[C@H]1C[C@H]1CC#N

1: C1-C2-O4-C5 -175°; C2-O4-C5-C6 169°; C5-C6-C7-C8 -154°; C8-C9-C10-C11 155°, 0.000
2: C1-C2-O4-C5 -178°; C2-O4-C5-C6 -178°; C5-C6-C7-C8 44°; C8-C9-C10-C11 152°, 0.086
3: C1-C2-O4-C5 -180°; C2-O4-C5-C6 -179°; C5-C6-C7-C8 -141°; C8-C9-C10-C11 -84°, 0.090

## CO[C@H]1CC[C@@H]2SCCC[C@@H]2C1

1: C1-O2-C3-C4 73°, 0.000
2: C1-O2-C3-C4 169°, 0.001
3: C1-O2-C3-C4 79°, 0.004
4: C1-O2-C3-C4 165°, 0.008
5: C1-O2-C3-C4 -72°; O2 on C3 axial; S7 on C6 axial; C10 on C11 equatorial; C5 on C6 equatorial; C12 on C11 axial, 0.040

## O=C1NC(=O)[C@H](c2ccc(F)cc2)[C@@H]1Cl

1: C4-C6-C7-C8 150°, 0.000
2: C4-C6-C7-C8 131°, 0.031